Conformers (computed, gas phase, atoms numbered as in the SMILES, hydrogens last, machine-learned potential, ±0.004 eV)

C#C[C@@H]1CN([C@](/C=N/O)(Nc2cn[nH]c2)[N+](=O)[O-])CS1

conformer	shape	relative energy (eV)
1	C4-N5-C6-C7 86°; N5-C6-C7-N8 -125°; C7-N8-O9-H26 179°; N5-C6-N10-C11 -64°; C6-N10-C11-C12 -163°	0.000
2	C4-N5-C6-C7 -179°; N5-C6-C7-N8 112°; C7-N8-O9-H26 -179°; N5-C6-N10-C11 68°; C6-N10-C11-C12 143°	0.070
3	C4-N5-C6-C7 -43°; N5-C6-C7-N8 -118°; C7-N8-O9-H26 180°; N5-C6-N10-C11 -63°; C6-N10-C11-C12 -159°	0.089
4	C4-N5-C6-C7 168°; N5-C6-C7-N8 -116°; C7-N8-O9-H26 178°; N5-C6-N10-C11 -169°; C6-N10-C11-C12 -100°	0.166

O=C(/C=C/CCl)CBr

conformer	shape	relative energy (eV)
1	O1-C2-C3-C4 3°; C3-C4-C5-Cl6 -119°; O1-C2-C7-Br8 119°	0.000
2	O1-C2-C3-C4 178°; C3-C4-C5-Cl6 119°; O1-C2-C7-Br8 107°	0.002
3	O1-C2-C3-C4 180°; C3-C4-C5-Cl6 3°; O1-C2-C7-Br8 107°	0.024
4	O1-C2-C3-C4 -177°; C3-C4-C5-Cl6 121°; O1-C2-C7-Br8 -3°	0.074

O=C(/C=C\CCl)CBr

conformer	shape	relative energy (eV)
1	O1-C2-C3-C4 14°; C3-C4-C5-Cl6 151°; O1-C2-C7-Br8 -120°	0.000
2	O1-C2-C3-C4 17°; C3-C4-C5-Cl6 142°; O1-C2-C7-Br8 113°	0.001
3	O1-C2-C3-C4 178°; C3-C4-C5-Cl6 -92°; O1-C2-C7-Br8 98°	0.112
4	O1-C2-C3-C4 174°; C3-C4-C5-Cl6 139°; O1-C2-C7-Br8 106°	0.157

O=C(/C=C/F)OCB(O)O

conformer	shape	relative energy (eV)
1	O1-C2-C3-C4 -1°; O1-C2-O6-C7 -5°; C2-O6-C7-B8 73°; O6-C7-B8-O9 -54°; C7-B8-O9-H15 -4°; hydrogen bond O9-H···O1 1.89 Å	0.000
2	O1-C2-C3-C4 -2°; O1-C2-O6-C7 1°; C2-O6-C7-B8 52°; O6-C7-B8-O9 -146°; C7-B8-O9-H15 12°	0.094
3	O1-C2-C3-C4 1°; O1-C2-O6-C7 -1°; C2-O6-C7-B8 52°; O6-C7-B8-O9 -149°; C7-B8-O9-H15 -176°	0.181